Relaxed molecules: calculated positions (bohr); atoms in the order of the SMILES, hydrogens last

## CP(C)CC(=O)B(O)O

Double bond: C5=O6

Angles: C1–P2–C3 99°, C1–P2–C4 102°, C3–P2–C4 100°, P2–C4–C5 113°, C4–C5–O6 122°, C4–C5–B7 122°, O6–C5–B7 116°, C5–B7–O8 120°, C5–B7–O9 117°, O8–B7–O9 122°

19
CP(C)CC(=O)B(O)O
C 3.303 -0.901 -0.369
P 2.016 1.779 -2.179
C 0.344 0.022 -4.649
C -0.705 2.778 -0.164
C -2.169 0.595 0.854
O -3.863 -0.417 -0.371
B -1.571 -0.623 3.569
O 0.163 0.451 5.116
O -2.883 -2.710 4.230
H 3.938 -0.262 1.481
H 4.937 -1.624 -1.393
H 1.956 -2.444 -0.134
H -0.974 -1.365 -3.887
H -0.694 1.333 -5.849
H 1.750 -0.935 -5.813
H 0.065 3.923 1.363
H -1.901 3.941 -1.374
H 0.323 -0.424 6.696
H -4.038 -3.118 2.877

## C=C(C)C1=CCC[C@H]1C=O

Double bonds: C1=C2, C4=C5, C9=O10

Angles: C1–C2–C3 121°, C1–C2–C4 121°, C3–C2–C4 117°, C2–C4–C5 126°, C2–C4–C8 123°, C5–C4–C8 111°, C4–C5–C6 113°, C5–C6–C7 103°, C6–C7–C8 106°, C4–C8–C7 103°, C4–C8–C9 110°, C7–C8–C9 110°, C8–C9–O10 125°

22
C=C(C)C1=CCC[C@H]1C=O
C -0.645 4.612 -0.350
C -1.619 2.483 0.622
C -4.161 2.462 1.885
C -0.254 0.086 0.476
C -1.100 -2.178 1.254
C 0.742 -4.273 0.747
C 3.178 -2.840 0.057
C 2.329 -0.164 -0.743
C 2.076 -0.003 -3.578
O 3.102 1.552 -4.893
H -1.676 6.372 -0.241
H 1.169 4.646 -1.289
H -5.460 1.205 0.896
H -4.975 4.347 1.908
H -4.013 1.790 3.827
H -2.929 -2.493 2.108
H 0.081 -5.462 -0.808
H 1.001 -5.517 2.369
H 4.379 -2.668 1.719
H 4.280 -3.787 -1.403
H 3.649 1.298 -0.142
H 0.843 -1.467 -4.425

## C#CCSSCOC

Triple bond: C1#C2

Angles: C1–C2–C3 179°, C2–C3–S4 114°, C3–S4–S5 103°, S4–S5–C6 102°, S5–C6–O7 115°, C6–O7–C8 113°

16
C#CCSSCOC
C -0.444 -5.592 -1.687
C 0.697 -3.695 -2.222
C 2.058 -1.387 -2.817
S 4.401 -0.511 -0.433
S 2.305 -0.182 2.760
C 0.949 2.958 2.371
O -0.848 3.153 0.452
C -3.107 1.814 0.981
H -1.437 -7.273 -1.228
H 3.157 -1.612 -4.547
H 0.766 0.192 -3.057
H 0.140 3.414 4.223
H 2.466 4.260 1.908
H -2.768 -0.218 1.067
H -4.412 2.233 -0.546
H -3.923 2.446 2.772

## CP(C)C/C(CCO)=N\O

Double bond: C5=N9

Angles: C1–P2–C3 99°, C1–P2–C4 100°, C3–P2–C4 98°, P2–C4–C5 111°, C4–C5–C6 118°, C4–C5–N9 125°, C6–C5–N9 117°, C5–C6–C7 115°, C6–C7–O8 113°, C5–N9–O10 112°

C5=N9 Z: C4 and O10 on the same side

24
CP(C)C/C(CCO)=N\O
C -3.431 0.694 3.263
P -3.362 0.960 -0.191
C -6.163 -0.934 -0.960
C -0.928 -1.466 -0.932
C 1.672 -0.472 -0.471
C 2.815 1.211 -2.452
C 5.262 2.505 -1.691
O 7.267 0.783 -1.304
N 3.006 -0.934 1.492
O 1.745 -2.516 3.224
H -4.974 1.850 3.984
H -3.687 -1.257 3.876
H -1.668 1.405 4.049
H -6.119 -2.776 -0.034
H -7.851 0.076 -0.353
H -6.282 -1.207 -2.998
H -1.278 -3.184 0.144
H -1.125 -1.871 -2.947
H 3.142 0.074 -4.146
H 1.406 2.638 -2.953
H 4.943 3.654 -0.001
H 5.861 3.759 -3.206
H 6.748 -0.256 0.095
H 3.000 -2.740 4.512

## CSC(=S)CCN

Double bond: C3=S4

Angles: C1–S2–C3 103°, S2–C3–S4 125°, S2–C3–C5 112°, S4–C3–C5 123°, C3–C5–C6 112°, C5–C6–N7 116°

16
CSC(=S)CCN
C -5.142 1.224 -1.776
S -2.018 0.222 -2.598
C -0.194 1.462 -0.194
S -1.258 3.109 2.190
C 2.554 0.764 -0.487
C 3.449 -1.017 1.623
N 2.148 -3.429 1.788
H -5.237 3.275 -1.754
H -6.392 0.459 -3.216
H -5.646 0.502 0.079
H 3.664 2.500 -0.425
H 2.863 -0.130 -2.325
H 5.458 -1.376 1.343
H 3.241 -0.048 3.426
H 2.211 -4.352 0.116
H 0.301 -3.168 2.209

## O=C(O)CC(=O)OB(O)O

Double bonds: O1=C2, C5=O6

Angles: O1–C2–O3 124°, O1–C2–C4 125°, O3–C2–C4 111°, C2–C4–C5 110°, C4–C5–O6 123°, C4–C5–O7 111°, O6–C5–O7 125°, C5–O7–B8 123°, O7–B8–O9 124°, O7–B8–O10 114°, O9–B8–O10 123°

15
O=C(O)CC(=O)OB(O)O
O -1.962 -0.643 -3.727
C -1.211 -2.568 -2.796
O -0.884 -4.727 -4.093
C -0.549 -2.928 -0.046
C -0.634 -0.437 1.316
O -2.338 0.182 2.698
O 1.403 0.968 0.802
B 1.692 3.465 1.679
O -0.024 4.665 3.127
O 3.877 4.561 0.936
H -1.369 -4.377 -5.817
H -1.908 -4.219 0.796
H 1.329 -3.755 0.078
H -1.436 3.560 3.484
H 4.015 6.254 1.562

## Br[C@H](CC1CCC1)Oc1ccccc1

Aromatic bonds: C9:C10, C9:C14, C10:C11, C11:C12, C12:C13, C13:C14

Angles: Br1–C2–C3 109°, Br1–C2–O8 111°, C3–C2–O8 109°, C2–C3–C4 111°, C3–C4–C5 119°, C3–C4–C7 118°, C5–C4–C7 88°, C4–C5–C6 88°, C5–C6–C7 88°, C4–C7–C6 88°, C2–O8–C9 119°, O8–C9–C10 115°, O8–C9–C14 124°, C10–C9–C14 121°, C9–C10–C11 120°, C10–C11–C12 120°, C11–C12–C13 119°, C12–C13–C14 121°, C9–C14–C13 119°

C2 [C@H]: H15, C3, O8 anticlockwise seen from Br1

29
Br[C@H](CC1CCC1)Oc1ccccc1
Br 2.756 -5.726 0.567
C 1.441 -2.317 -0.290
C 3.195 -1.104 -2.183
C 2.204 1.448 -3.025
C -0.339 1.574 -4.460
C 0.812 3.687 -6.114
C 3.457 2.737 -5.324
O 1.315 -0.803 1.827
C -0.676 -1.076 3.474
C -0.841 0.791 5.323
C -2.790 0.716 7.070
C -4.574 -1.218 6.989
C -4.381 -3.072 5.147
C -2.432 -3.025 3.374
H -0.425 -2.691 -1.070
H 5.065 -0.930 -1.333
H 3.357 -2.366 -3.805
H 2.162 2.750 -1.429
H -2.042 1.993 -3.386
H -0.640 -0.145 -5.565
H 0.349 3.701 -8.115
H 0.421 5.543 -5.320
H 4.925 4.130 -4.966
H 4.167 1.329 -6.651
H 0.560 2.276 5.348
H -2.919 2.175 8.494
H -6.092 -1.277 8.352
H -5.742 -4.593 5.078
H -2.284 -4.519 1.995

## CC(C)(C)c1cccc(CC=O)c1

Double bond: C11=O12
Aromatic bonds: C5:C6, C5:C13, C6:C7, C7:C8, C8:C9, C9:C13

Angles: C1–C2–C3 108°, C1–C2–C4 108°, C1–C2–C5 112°, C3–C2–C4 109°, C3–C2–C5 109°, C4–C2–C5 109°, C2–C5–C6 123°, C2–C5–C13 119°, C6–C5–C13 118°, C5–C6–C7 121°, C6–C7–C8 121°, C7–C8–C9 120°, C8–C9–C10 121°, C8–C9–C13 119°, C10–C9–C13 119°, C9–C10–C11 110°, C10–C11–O12 124°, C5–C13–C9 122°

29
CC(C)(C)c1cccc(CC=O)c1
C 4.848 0.069 -3.042
C 2.202 -0.899 -2.425
C 2.420 -3.648 -1.541
C 0.608 -0.792 -4.839
C 0.926 0.663 -0.364
C 2.094 2.717 0.807
C 0.863 4.077 2.691
C -1.562 3.417 3.441
C -2.776 1.383 2.293
C -5.375 0.553 3.111
C -5.176 -1.786 4.730
O -6.189 -3.771 4.249
C -1.517 0.030 0.418
H 4.806 2.011 -3.727
H 5.672 -1.104 -4.520
H 6.092 -0.022 -1.401
H 0.575 -4.460 -1.118
H 3.576 -3.776 0.160
H 3.299 -4.794 -3.011
H -1.285 -1.541 -4.532
H 1.500 -1.911 -6.323
H 0.427 1.149 -5.509
H 3.976 3.279 0.258
H 1.804 5.664 3.570
H -2.516 4.484 4.900
H -6.260 2.039 4.239
H -6.585 0.126 1.504
H -3.969 -1.591 6.423
H -2.481 -1.556 -0.444